Bond lengths and angles of C1C[C@]23CCSC[C@@H]2O[C@@H]3CS1 (calculated, gas phase, atoms numbered as in the SMILES, hydrogens last)

bond: length (Å)
C1-C2: 1.529
C2-C3: 1.527
C3-C4: 1.513
C4-C5: 1.538
C5-S6: 1.835
S6-C7: 1.833
C7-C8: 1.498
C8-O9: 1.448
O9-C10: 1.464
C10-C11: 1.513
C11-S12: 1.807
S12-C1: 1.824
C8-C3: 1.522
C10-C3: 1.544
C1-H13: 1.089
C1-H14: 1.090
C2-H15: 1.090
C2-H16: 1.090
C4-H17: 1.091
C4-H18: 1.092
C5-H19: 1.088
C5-H20: 1.090
C7-H21: 1.087
C7-H22: 1.089
C8-H23: 1.096
C10-H24: 1.094
C11-H25: 1.088
C11-H26: 1.088

angle: value (degrees)
C2-C1-S12: 112.9
C1-C2-C3: 111.7
C2-C3-C4: 112.9
C2-C3-C8: 113.7
C2-C3-C10: 106.7
C4-C3-C8: 110.4
C4-C3-C10: 127.3
C8-C3-C10: 82.3
C3-C4-C5: 107.3
C4-C5-S6: 117.0
C5-S6-C7: 105.0
S6-C7-C8: 103.2
C7-C8-O9: 124.4
C7-C8-C3: 115.1